# Bond strengths (calculated, isolated molecules, 298.15 K, ±2 kJ/mol)

## CC(CC=O)C[N+](=O)[O-]

bond,radicals formed,bond dissociation enthalpy (kJ/mol)
C-H,[CH2]C(CC=O)C[N+](=O)[O-] + [H] (hydrogen atom),428
C-H,C[C](CC=O)C[N+](=O)[O-] + [H] (hydrogen atom),407
C-H,CC([CH][N+](=O)[O-])CC=O + [H] (hydrogen atom),406
C-H,CC([CH]C=O)C[N+](=O)[O-] + [H] (hydrogen atom),385
C-H,CC(C[C]=O)C[N+](=O)[O-] + [H] (hydrogen atom),377
C-C,C[CH]CC=O + [CH2][N+](=O)[O-],376
C-C,[CH3] (methyl radical) + O=CC[CH]C[N+](=O)[O-],375
C-C,[CH2]C(C)C[N+](=O)[O-] + [CH]=O (formyl radical),352
C-C,C[CH]C[N+](=O)[O-] + [CH2]C=O,343
C-N,[CH2]C(C)CC=O + O=[N+][O-],263

## CC(CC=O)Cc1ccccc1

bond,radicals formed,bond dissociation enthalpy (kJ/mol)
C-H,CC(CC=O)Cc1cc[c]cc1 + [H] (hydrogen atom),472
C-H,CC(CC=O)Cc1[c]cccc1 + [H] (hydrogen atom),471
C-H,CC(CC=O)Cc1c[c]ccc1 + [H] (hydrogen atom),470
C-C,[CH2]C(C)CC=O + [c]1ccccc1 (phenyl radical),433
C-H,[CH2]C(CC=O)Cc1ccccc1 + [H] (hydrogen atom),427
C-H,C[C](CC=O)Cc1ccccc1 + [H] (hydrogen atom),406
C-H,CC([CH]C=O)Cc1ccccc1 + [H] (hydrogen atom),380
C-H,CC([CH]c1ccccc1)CC=O + [H] (hydrogen atom),374
C-H,CC(C[C]=O)Cc1ccccc1 + [H] (hydrogen atom),373
C-C,[CH3] (methyl radical) + O=CC[CH]Cc1ccccc1,371
C-C,[CH2]C(C)Cc1ccccc1 + [CH]=O (formyl radical),352
C-C,C[CH]Cc1ccccc1 + [CH2]C=O,344
C-C,C[CH]CC=O + [CH2]c1ccccc1 (benzyl radical),321

## CC(CC=O)N(C)C

bond,radicals formed,bond dissociation enthalpy (kJ/mol)
C-H,[CH2]C(CC=O)N(C)C + [H] (hydrogen atom),427
C-H,[CH2]N(C)C(C)CC=O + [H] (hydrogen atom),384
C-H,C[C](CC=O)N(C)C + [H] (hydrogen atom),382
C-H,CC([CH]C=O)N(C)C + [H] (hydrogen atom),381
C-H,CC(C[C]=O)N(C)C + [H] (hydrogen atom),375
C-C,[CH2]C(C)N(C)C + [CH]=O (formyl radical),351
C-C,[CH3] (methyl radical) + CN(C)[CH]CC=O,334
C-N,C[N]C(C)CC=O + [CH3] (methyl radical),326
C-N,C[CH]CC=O + C[N]C,325
C-C,C[CH]N(C)C + [CH2]C=O,311

## CC(CC=O)OC(F)(F)F

bond,radicals formed,bond dissociation enthalpy (kJ/mol)
C-F,CC(CC=O)O[C](F)F + [F] (fluorine atom),536
C-O,CC([O])CC=O + F[C](F)F,441
C-H,[CH2]C(CC=O)OC(F)(F)F + [H] (hydrogen atom),433
C-O,C[CH]CC=O + [O]C(F)(F)F,416
C-H,C[C](CC=O)OC(F)(F)F + [H] (hydrogen atom),414
C-H,CC([CH]C=O)OC(F)(F)F + [H] (hydrogen atom),388
C-C,[CH3] (methyl radical) + O=CC[CH]OC(F)(F)F,382
C-H,CC(C[C]=O)OC(F)(F)F + [H] (hydrogen atom),376
C-C,[CH2]C(C)OC(F)(F)F + [CH]=O (formyl radical),353
C-C,C[CH]OC(F)(F)F + [CH2]C=O,343

## CC(CC=O)S(C)(=O)=O

bond,radicals formed,bond dissociation enthalpy (kJ/mol)
C-H,[CH2]S(=O)(=O)C(C)CC=O + [H] (hydrogen atom),437
C-H,[CH2]C(CC=O)S(C)(=O)=O + [H] (hydrogen atom),424
C-H,C[C](CC=O)S(C)(=O)=O + [H] (hydrogen atom),404
C-C,[CH3] (methyl radical) + CS(=O)(=O)[CH]CC=O,379
C-H,CC([CH]C=O)S(C)(=O)=O + [H] (hydrogen atom),379
C-H,CC(C[C]=O)S(C)(=O)=O + [H] (hydrogen atom),377
C-C,C[CH]S(C)(=O)=O + [CH2]C=O,349
C-C,[CH2]C(C)S(C)(=O)=O + [CH]=O (formyl radical),348
C-S,CC(CC=O)[S](=O)=O + [CH3] (methyl radical),300
C-S,C[CH]CC=O + C[S](=O)=O,300

## CC(CC=O)[N+](=O)[O-]

bond,radicals formed,bond dissociation enthalpy (kJ/mol)
C-H,[CH2]C(CC=O)[N+](=O)[O-] + [H] (hydrogen atom),431
C-H,C[C](CC=O)[N+](=O)[O-] + [H] (hydrogen atom),394
C-H,CC([CH]C=O)[N+](=O)[O-] + [H] (hydrogen atom),389
C-H,CC(C[C]=O)[N+](=O)[O-] + [H] (hydrogen atom),379
C-C,[CH3] (methyl radical) + O=CC[CH][N+](=O)[O-],371
C-C,[CH2]C(C)[N+](=O)[O-] + [CH]=O (formyl radical),352
C-C,C[CH][N+](=O)[O-] + [CH2]C=O,331
C-N,C[CH]CC=O + O=[N+][O-],258